## Computed bonds broken and formed (gas phase, 298.15 K, bond dissociation enthalpies in kcal/mol, ±0.6 kcal/mol)

Clc1ccc(N2C=CC=CC2)cc1 + chlorine, ClCl -> hydrogen chloride, Cl + Clc1ccc(N2C=CC=CC2)c(Cl)c1: ΔH -25.4 kcal/mol
  broken: H-C in Clc1ccc(N2C=CC=CC2)cc1 112.5, Cl-Cl in chlorine, ClCl 57.8
  formed: H-Cl in hydrogen chloride, Cl 103.0, C-Cl in Clc1ccc(N2C=CC=CC2)c(Cl)c1 92.7